# Enthalpies of isomers, calculated (isolated molecules, 298.15 K, from a machine-learned potential, ±0.8 kJ/mol)

## C7H11N

| isomer | enthalpy above the lowest of these (kJ/mol) |
| --- | --- |
| C#CC/C=C/CCN | 0.0 |
| C#CC/C=C\CCN | 5.2 |

## C7H10Si

| isomer | enthalpy above the lowest of these (kJ/mol) |
| --- | --- |
| C#CC/C=C/C=C/[SiH3] | 0.0 |
| C#CC/C=C/C=C\[SiH3] | 6.2 |
| C#CC/C=C\C=C\[SiH3] | 9.0 |
| C#CC/C=C\C=C/[SiH3] | 16.3 |

## C14H24BN5O4

| isomer | enthalpy above the lowest of these (kJ/mol) |
| --- | --- |
| CN[C@]12C[C@@H](OC)CCCC[C@H]1[C@H](B(O)O)N2/C=N\c1nnco1 | 0.0 |
| CN[C@]12C[C@H](OC)CCCC[C@@H]1[C@@H](B(O)O)N2/C=N\c1nnco1 | 9.2 |
| CN[C@]12C[C@H](OC)CCCC[C@@H]1[C@H](B(O)O)N2/C=N\c1nnco1 | 10.6 |
| CN[C@]12C[C@H](OC)CCCC[C@H]1[C@@H](B(O)O)N2/C=N\c1nnco1 | 21.3 |